Tautomers (calculated, isolated molecules, 298.15 K, ±0.4 kcal/mol)

tautomer A           tautomer B           ΔH (A to B) (kcal/mol)  ΔG (A to B) (kcal/mol)
COc1cnc(O)nc1        COc1cnc(=O)[nH]c1    4.4                     4.1
COc1cnc(OC(C)=O)nc1  C=C(O)Oc1ncc(OC)cn1  23.2                    24.2
COc1cnc(S)nc1        COc1cnc(=S)[nH]c1    8.9                     9.1
COc1ncc(C(C)=O)cn1   C=C(O)c1cnc(OC)nc1   12.1                    12.5